Distorted molecules: calculated positions (Å) and forces (eV/Å, ±0.009); atoms in the order of the SMILES, hydrogens last

# CCCC(=S)OCN(C)C

Energy above the relaxed shape: 1.981 eV

25
positions, forces
C 0.702 -1.851 -1.713 5.356 4.389 -5.372
C 2.232 -1.647 -1.167 -4.677 -3.558 1.696
C 2.148 -0.968 0.165 1.729 -0.129 1.612
C 1.530 0.425 0.118 2.151 -2.428 0.426
S 2.465 1.628 -0.437 -0.274 0.964 -0.334
O 0.335 0.384 0.633 -0.305 2.167 -0.969
C -0.355 1.721 0.439 -0.203 0.384 -0.317
N -1.691 1.505 0.706 -1.693 -0.486 2.972
C -1.924 1.040 2.163 -3.485 6.930 -2.318
C -2.485 0.667 -0.191 2.732 -1.250 0.934
H 0.319 -0.823 -1.940 -0.145 -0.879 0.684
H 0.145 -2.405 -1.159 -3.504 -3.106 3.898
H 0.703 -2.307 -2.745 0.288 0.190 1.002
H 2.638 -2.676 -1.040 0.140 0.891 -0.197
H 2.742 -1.071 -1.801 2.167 1.921 -2.708
H 1.566 -1.570 0.857 -0.206 -0.126 0.049
H 3.213 -0.948 0.611 -1.633 0.410 -0.629
H 0.122 2.452 1.168 -0.565 -1.003 -1.002
H -0.273 2.086 -0.632 0.513 -0.685 1.250
H -1.618 0.124 2.351 1.392 -4.309 0.913
H -1.534 1.830 2.827 0.443 -0.676 -0.255
H -3.052 1.234 2.282 1.531 -1.045 0.020
H -2.289 0.989 -1.157 -0.120 0.798 -1.944
H -2.120 -0.385 -0.189 -0.279 0.295 0.229
H -3.503 0.663 0.055 -1.353 0.341 0.360

# N#Cc1ccc([C@@H]2C=C[C@H](Cl)C=C2)cc1

Energy above the relaxed shape: 0.702 eV

25
positions, forces
N -5.224 0.793 -2.357 2.685 -0.198 1.294
C -4.172 0.721 -1.810 -3.566 0.310 -1.572
C -2.956 0.649 -1.092 -0.233 0.365 -0.269
C -2.713 1.512 -0.040 0.185 -0.081 0.624
C -1.515 1.396 0.647 -1.435 3.832 2.718
C -0.547 0.552 0.282 2.565 -1.527 0.040
C 0.800 0.448 1.000 -0.938 0.917 2.436
C 1.917 0.814 0.167 1.639 0.983 -2.991
C 2.887 -0.014 -0.252 0.455 -0.349 0.187
C 2.936 -1.415 0.294 2.755 0.331 -1.544
Cl 2.760 -2.576 -1.123 -0.083 0.044 0.053
C 1.972 -1.729 1.288 -1.896 -0.217 1.488
C 0.999 -0.889 1.647 -0.425 0.120 -0.279
C -0.750 -0.284 -0.775 -1.770 -1.297 -2.418
C -2.002 -0.244 -1.495 2.778 -0.786 1.005
H -3.458 2.217 0.273 -0.158 0.168 0.026
H -1.332 2.130 1.537 -0.347 -1.472 -1.675
H 0.770 1.222 1.832 -0.152 -0.746 -0.668
H 1.903 1.786 -0.362 -0.170 -0.358 0.713
H 3.702 0.269 -0.974 -1.118 -0.185 0.900
H 3.965 -1.669 0.649 -0.725 0.259 -0.290
H 2.004 -2.699 1.748 0.186 -0.276 0.117
H 0.252 -1.154 2.382 0.128 -0.190 0.068
H 0.007 -1.013 -1.092 -0.274 0.407 0.185
H -2.162 -0.918 -2.317 -0.089 -0.057 -0.145

# O=[N+]([O-])c1ccc([C@H](F)Cc2ccccc2)cc1

Energy above the relaxed shape: 1.409 eV

30
positions, forces
O 0.632 3.975 -3.283 -0.009 0.046 -0.011
N 0.483 3.826 -2.079 0.047 -0.008 -0.225
O 0.064 4.684 -1.317 -0.013 -0.020 0.062
C 0.831 2.519 -1.507 -0.165 0.797 -0.559
C 0.616 2.304 -0.155 -0.732 3.931 -3.103
C 0.980 1.104 0.165 -1.682 -2.329 11.493
C 1.480 0.066 -0.436 1.715 -2.478 -3.873
C 1.761 -1.293 0.139 -0.086 0.101 0.327
F 2.863 -1.848 -0.502 -0.076 0.128 -0.010
C 0.593 -2.261 -0.032 0.012 0.022 -0.020
C -0.637 -1.787 0.690 0.005 0.024 -0.019
C -0.777 -2.002 2.061 -0.017 -0.008 0.020
C -1.883 -1.512 2.747 -0.020 0.006 0.014
C -2.865 -0.799 2.066 0.010 -0.012 -0.010
C -2.737 -0.584 0.698 0.020 -0.010 0.037
C -1.628 -1.074 0.018 -0.008 0.008 -0.014
C 1.691 0.314 -1.791 0.379 -0.596 -0.745
C 1.367 1.547 -2.338 0.012 0.002 -0.046
H 0.203 3.092 0.453 0.062 -0.304 0.221
H 0.780 0.872 1.427 0.550 0.594 -3.373
H 2.018 -1.202 1.197 -0.023 0.041 -0.008
H 0.397 -2.368 -1.099 -0.003 0.001 0.004
H 0.914 -3.231 0.350 0.002 0.023 -0.012
H -0.019 -2.562 2.593 0.007 -0.001 0.004
H -1.981 -1.690 3.809 0.009 0.003 -0.019
H -3.727 -0.420 2.597 0.007 0.000 -0.001
H -3.498 -0.035 0.163 -0.012 0.008 -0.012
H -1.528 -0.897 -1.046 0.001 -0.007 -0.004
H 2.121 -0.458 -2.414 0.013 0.030 -0.136
H 1.523 1.764 -3.383 -0.005 0.004 0.015